**Conformers, calculated (gas phase, atoms numbered as in the SMILES, hydrogens last, machine-learned potential, ±0.1 kcal/mol)**

C=C(CO/C=C/C=O)P(C)C

conformer	shape	energy above the lowest (kcal/mol)
1	C1-C2-C3-O4 -13°; C2-C3-O4-C5 -79°; C3-O4-C5-C6 4°; C5-C6-C7-O8 -180°; C1-C2-P9-C10 108°	0.00
2	C1-C2-C3-O4 -11°; C2-C3-O4-C5 -79°; C3-O4-C5-C6 3°; C5-C6-C7-O8 -180°; C1-C2-P9-C10 116°	0.20
3	C1-C2-C3-O4 7°; C2-C3-O4-C5 -179°; C3-O4-C5-C6 0°; C5-C6-C7-O8 -180°; C1-C2-P9-C10 143°	0.32
4	C1-C2-C3-O4 130°; C2-C3-O4-C5 -77°; C3-O4-C5-C6 1°; C5-C6-C7-O8 -180°; C1-C2-P9-C10 148°	0.39
5	C1-C2-C3-O4 101°; C2-C3-O4-C5 177°; C3-O4-C5-C6 0°; C5-C6-C7-O8 180°; C1-C2-P9-C10 -147°	0.60

FC(F)c1ccc2c(Cl)cccc2c1CN[C@H]1CNSC1

conformer	shape	energy above the lowest (kcal/mol)
1	F1-C2-C4-C5 -114°; C13-C14-C15-N16 -74°; C14-C15-N16-C17 -178°; C15-N16-C17-C18 172°	0.00
2	F1-C2-C4-C5 -103°; C13-C14-C15-N16 -87°; C14-C15-N16-C17 168°; C15-N16-C17-C18 81°	0.77
3	F1-C2-C4-C5 -101°; C13-C14-C15-N16 -88°; C14-C15-N16-C17 175°; C15-N16-C17-C18 171°	1.75
4	F1-C2-C4-C5 0°; C13-C14-C15-N16 -75°; C14-C15-N16-C17 -170°; C15-N16-C17-C18 173°	2.02
5	F1-C2-C4-C5 -126°; C13-C14-C15-N16 74°; C14-C15-N16-C17 171°; C15-N16-C17-C18 71°	2.07

CN(C)CC(=O)NCC(=O)O

conformer	shape	energy above the lowest (kcal/mol)
1	C1-N2-C4-C5 -163°; N2-C4-C5-O6 -153°; C4-C5-N7-C8 -171°; C5-N7-C8-C9 85°; N7-C8-C9-O10 3°	0.00
2	C1-N2-C4-C5 -158°; N2-C4-C5-O6 -159°; C4-C5-N7-C8 174°; C5-N7-C8-C9 75°; N7-C8-C9-O10 121°; hydrogen bond O11-H···O6 1.75 Å	0.05
3	C1-N2-C4-C5 -160°; N2-C4-C5-O6 -158°; C4-C5-N7-C8 179°; C5-N7-C8-C9 172°; N7-C8-C9-O10 -1°	0.62
4	C1-N2-C4-C5 -160°; N2-C4-C5-O6 -162°; C4-C5-N7-C8 166°; C5-N7-C8-C9 -77°; N7-C8-C9-O10 -8°	1.12

C=Cc1[nH]c([C@H](C=C)O[C@@H](C)C(C)=O)nc1C(F)(F)F

conformer	shape	energy above the lowest (kcal/mol)
1	C1-C2-C3-N4 2°; N4-C5-C6-C7 42°; C5-C6-C7-C8 -115°; C5-C6-O9-C10 -55°; C6-O9-C10-C11 -176°	0.00
2	C1-C2-C3-N4 -1°; N4-C5-C6-C7 91°; C5-C6-C7-C8 -125°; C5-C6-O9-C10 -81°; C6-O9-C10-C11 162°	0.62
3	C1-C2-C3-N4 1°; N4-C5-C6-C7 174°; C5-C6-C7-C8 -118°; C5-C6-O9-C10 -135°; C6-O9-C10-C11 -51°; hydrogen bond N4-H···O14 1.94 Å	0.79
4	C1-C2-C3-N4 -4°; N4-C5-C6-C7 89°; C5-C6-C7-C8 123°; C5-C6-O9-C10 173°; C6-O9-C10-C11 154°	1.21
5	C1-C2-C3-N4 1°; N4-C5-C6-C7 138°; C5-C6-C7-C8 134°; C5-C6-O9-C10 -166°; C6-O9-C10-C11 148°	1.52

O=C(O)[C@H]1CC[C@H](F)[C@@H]([N+](=O)[O-])C1

conformer	shape	energy above the lowest (kcal/mol)
1	O1-C2-O3-H14 0°; O1-C2-C4-C5 -112°; C7-C9-N10-O11 -130°; C2 on C4 equatorial; F8 on C7 equatorial; N10 on C9 equatorial	0.00
2	O1-C2-O3-H14 0°; O1-C2-C4-C5 -10°; C7-C9-N10-O11 -128°; C2 on C4 equatorial; F8 on C7 equatorial; N10 on C9 equatorial	0.09
3	O1-C2-O3-H14 0°; O1-C2-C4-C5 115°; C7-C9-N10-O11 -134°; C2 on C4 equatorial; F8 on C7 equatorial; N10 on C9 equatorial	0.84
4	O1-C2-O3-H14 0°; O1-C2-C4-C5 -148°; C7-C9-N10-O11 -161°; C2 on C4 axial; F8 on C7 axial; N10 on C9 axial	2.50
5	O1-C2-O3-H14 1°; O1-C2-C4-C5 -113°; C7-C9-N10-O11 -143°	4.97

CC(=O)Nc1cc(N(C=O)C(=O)n2ccnc2)ccc1B(O)O

conformer	shape	energy above the lowest (kcal/mol)
1	C1-C2-N4-C5 174°; C2-N4-C5-C6 -146°; C6-C7-N8-C9 56°; C7-N8-C9-O10 -5°; C7-N8-C11-O12 -149°	0.00
2	C1-C2-N4-C5 2°; C2-N4-C5-C6 -43°; C6-C7-N8-C9 -123°; C7-N8-C9-O10 -3°; C7-N8-C11-O12 -150°; hydrogen bond N4-H···O22 2.00 Å	1.94
3	C1-C2-N4-C5 179°; C2-N4-C5-C6 4°; C6-C7-N8-C9 -136°; C7-N8-C9-O10 -163°; C7-N8-C11-O12 30°; hydrogen bond N4-H···O23 1.90 Å	2.33
4	C1-C2-N4-C5 -177°; C2-N4-C5-C6 -4°; C6-C7-N8-C9 -133°; C7-N8-C9-O10 -175°; C7-N8-C11-O12 -129°; hydrogen bond N4-H···O23 1.90 Å	2.99
5	C1-C2-N4-C5 1°; C2-N4-C5-C6 -40°; C6-C7-N8-C9 -56°; C7-N8-C9-O10 5°; C7-N8-C11-O12 148°; hydrogen bond N4-H···O23 1.99 Å	3.62